Computed conformers (gas phase, atoms numbered as in the SMILES, hydrogens last, from a machine-learned potential, ±0.1 kcal/mol)

N#Cc1cccc2cc(NCn3ccnc3)ccc12

conformer: shape, relative energy (kcal/mol)
- 1: C8-C9-N10-C11 11°; C9-N10-C11-N12 61°; N10-C11-N12-C13 52°, 0.00
- 2: C8-C9-N10-C11 15°; C9-N10-C11-N12 60°; N10-C11-N12-C13 52°, 0.00
- 3: C8-C9-N10-C11 -19°; C9-N10-C11-N12 78°; N10-C11-N12-C13 43°, 0.02
- 4: C8-C9-N10-C11 20°; C9-N10-C11-N12 -79°; N10-C11-N12-C13 148°, 0.36
- 5: C8-C9-N10-C11 14°; C9-N10-C11-N12 175°; N10-C11-N12-C13 68°, 1.11

N#Cc1ccccc1C#Cc1c(C(N)=O)cc(Br)c(N)c1F

- 1: C11-C12-C13-N14 -11°; C12-C13-N14-H27 178°; C17-C19-N20-H30 161°, 0.00
- 2: C11-C12-C13-N14 -127°; C12-C13-N14-H27 23°; C17-C19-N20-H30 161°, 3.36
- 3: C11-C12-C13-N14 -148°; C12-C13-N14-H27 24°; C17-C19-N20-H30 22°, 3.96

N#Cc1ccccc1C(=O)[C@@H]1CCNCO1

- 1: C7-C8-C9-O10 30°; C8-C9-C11-C12 159°; C9 on C11 equatorial, 0.00
- 2: C7-C8-C9-O10 -40°; C8-C9-C11-C12 113°; C9 on C11 equatorial, 0.97
- 3: C7-C8-C9-O10 -124°; C8-C9-C11-C12 91°; C9 on C11 equatorial, 3.35

N#Cc1ccccc1C[C@@]12CCC[C@@H]1[C@@](O)(Cl)C[C@@H]2F

- 1: C7-C8-C9-C10 -88°; C8-C9-C10-C11 -169°; C14-C15-O16-H34 59°, 0.00
- 2: C7-C8-C9-C10 88°; C8-C9-C10-C11 -168°; C14-C15-O16-H34 179°, 2.25
- 3: C7-C8-C9-C10 -83°; C8-C9-C10-C11 63°; C14-C15-O16-H34 -163°, 3.10
- 4: C7-C8-C9-C10 88°; C8-C9-C10-C11 -60°; C14-C15-O16-H34 64°, 3.34
- 5: C7-C8-C9-C10 83°; C8-C9-C10-C11 176°; C14-C15-O16-H34 -86°, 3.48

N#Cc1ccccc1C[C@@]12CCC[C@@H]1[C@](O)(Cl)C[C@H]2F

- 1: C7-C8-C9-C10 88°; C8-C9-C10-C11 -55°; C14-C15-O16-H34 -50°; hydrogen bond O16-H···N1 2.22 Å, 0.00
- 2: C7-C8-C9-C10 -86°; C8-C9-C10-C11 -51°; C14-C15-O16-H34 164°, 1.08
- 3: C7-C8-C9-C10 -88°; C8-C9-C10-C11 -160°; C14-C15-O16-H34 -59°, 1.65
- 4: C7-C8-C9-C10 89°; C8-C9-C10-C11 -72°; C14-C15-O16-H34 65°; hydrogen bond O16-H···N1 2.15 Å, 2.01
- 5: C7-C8-C9-C10 78°; C8-C9-C10-C11 57°; C14-C15-O16-H34 74°, 2.63

N#Cc1ccccc1CC[C@@H]1CCC[C@@H]2SCNC[C@H]2S1

- 1: C7-C8-C9-C10 51°; C8-C9-C10-C11 52°; C9-C10-C11-C12 -177°; C14 on C15 equatorial; S21 on C20 equatorial, 0.00
- 2: C7-C8-C9-C10 98°; C8-C9-C10-C11 175°; C9-C10-C11-C12 -171°; C14 on C15 equatorial; S21 on C20 equatorial, 0.19
- 3: C7-C8-C9-C10 111°; C8-C9-C10-C11 -60°; C9-C10-C11-C12 -158°; C14 on C15 equatorial; S21 on C20 equatorial, 1.20
- 4: C7-C8-C9-C10 92°; C8-C9-C10-C11 -179°; C9-C10-C11-C12 69°; C14 on C15 equatorial; S21 on C20 equatorial, 1.89
- 5: C7-C8-C9-C10 -119°; C8-C9-C10-C11 63°; C9-C10-C11-C12 48°; C14 on C15 equatorial; S21 on C20 equatorial, 2.24